Conformers (calculated, isolated molecules, atoms numbered as in the SMILES, hydrogens last, ±0.4 kJ/mol)

**CS(=O)(=O)NC(=O)NCN**

{"conformer": "1", "shape": "C1-S2-N5-C6 -69°; S2-N5-C6-O7 159°; N5-C6-N8-C9 -175°; C6-N8-C9-N10 -72°; N8-C9-N10-H18 63°; hydrogen bond N8-H···O3 2.03 Å", "relative_energy_kj_per_mol": 0.00}
{"conformer": "2", "shape": "C1-S2-N5-C6 58°; S2-N5-C6-O7 -144°; N5-C6-N8-C9 -167°; C6-N8-C9-N10 68°; N8-C9-N10-H18 -80°; hydrogen bond N8-H···O3 2.03 Å", "relative_energy_kj_per_mol": 4.05}
{"conformer": "3", "shape": "C1-S2-N5-C6 -70°; S2-N5-C6-O7 164°; N5-C6-N8-C9 -172°; C6-N8-C9-N10 71°; N8-C9-N10-H18 -76°; hydrogen bond N8-H···O4 2.06 Å", "relative_energy_kj_per_mol": 4.12}
{"conformer": "4", "shape": "C1-S2-N5-C6 62°; S2-N5-C6-O7 -12°; N5-C6-N8-C9 -24°; C6-N8-C9-N10 72°; N8-C9-N10-H18 -172°; hydrogen bond N5-H···N10 2.05 Å", "relative_energy_kj_per_mol": 11.44}
{"conformer": "5", "shape": "C1-S2-N5-C6 64°; S2-N5-C6-O7 -16°; N5-C6-N8-C9 -176°; C6-N8-C9-N10 67°; N8-C9-N10-H18 60°", "relative_energy_kj_per_mol": 14.00}

**CS(=O)(=O)NC(=O)NOC(F)(F)F**

{"conformer": "1", "shape": "C1-S2-N5-C6 -75°; S2-N5-C6-O7 174°; N5-C6-N8-O9 -167°; C6-N8-O9-C10 -114°; N8-O9-C10-F11 59°; hydrogen bond N8-H···O4 2.02 Å", "relative_energy_kj_per_mol": 0.00}
{"conformer": "2", "shape": "C1-S2-N5-C6 -67°; S2-N5-C6-O7 12°; N5-C6-N8-O9 28°; C6-N8-O9-C10 -126°; N8-O9-C10-F11 63°", "relative_energy_kj_per_mol": 2.52}
{"conformer": "3", "shape": "C1-S2-N5-C6 68°; S2-N5-C6-O7 -139°; N5-C6-N8-O9 -159°; C6-N8-O9-C10 -114°; N8-O9-C10-F11 179°; hydrogen bond N8-H···O4 1.96 Å", "relative_energy_kj_per_mol": 7.56}
{"conformer": "4", "shape": "C1-S2-N5-C6 -75°; S2-N5-C6-O7 171°; N5-C6-N8-O9 -174°; C6-N8-O9-C10 90°; N8-O9-C10-F11 -60°; hydrogen bond N8-H···O4 2.00 Å", "relative_energy_kj_per_mol": 10.83}
{"conformer": "5", "shape": "C1-S2-N5-C6 -62°; S2-N5-C6-O7 13°; N5-C6-N8-O9 172°; C6-N8-O9-C10 113°; N8-O9-C10-F11 -58°", "relative_energy_kj_per_mol": 15.45}

**CS(=O)(=O)NC(=O)Nc1ccc(C(F)(F)F)cc1**

{"conformer": "1", "shape": "C1-S2-N5-C6 -67°; S2-N5-C6-O7 155°; N5-C6-N8-C9 179°; C6-N8-C9-C10 -4°; C11-C12-C13-F14 -91°; hydrogen bond N8-H···O4 1.95 Å", "relative_energy_kj_per_mol": 0.00}
{"conformer": "2", "shape": "C1-S2-N5-C6 -68°; S2-N5-C6-O7 155°; N5-C6-N8-C9 179°; C6-N8-C9-C10 176°; C11-C12-C13-F14 -109°; hydrogen bond N8-H···O4 1.94 Å", "relative_energy_kj_per_mol": 0.15}
{"conformer": "3", "shape": "C1-S2-N5-C6 -67°; S2-N5-C6-O7 18°; N5-C6-N8-C9 -173°; C6-N8-C9-C10 -6°; C11-C12-C13-F14 -99°", "relative_energy_kj_per_mol": 20.78}

**CS(=O)(=O)NC(=O)Nc1ccc(F)cc1**

{"conformer": "1", "shape": "C1-S2-N5-C6 -67°; S2-N5-C6-O7 154°; N5-C6-N8-C9 179°; C6-N8-C9-C10 -5°; hydrogen bond N8-H···O4 1.95 Å", "relative_energy_kj_per_mol": 0.00}
{"conformer": "2", "shape": "C1-S2-N5-C6 -71°; S2-N5-C6-O7 27°; N5-C6-N8-C9 11°; C6-N8-C9-C10 -127°", "relative_energy_kj_per_mol": 18.46}
{"conformer": "3", "shape": "C1-S2-N5-C6 -70°; S2-N5-C6-O7 22°; N5-C6-N8-C9 9°; C6-N8-C9-C10 108°", "relative_energy_kj_per_mol": 20.28}
{"conformer": "4", "shape": "C1-S2-N5-C6 70°; S2-N5-C6-O7 -22°; N5-C6-N8-C9 173°; C6-N8-C9-C10 7°", "relative_energy_kj_per_mol": 20.49}

**CS(=O)(=O)NC(=O)Nc1ccc([N+](=O)[O-])cc1**

{"conformer": "1", "shape": "C1-S2-N5-C6 68°; S2-N5-C6-O7 -155°; N5-C6-N8-C9 -179°; C6-N8-C9-C10 -178°; C11-C12-N13-O14 1°; hydrogen bond N8-H···O3 1.93 Å", "relative_energy_kj_per_mol": 0.00}
{"conformer": "2", "shape": "C1-S2-N5-C6 70°; S2-N5-C6-O7 -156°; N5-C6-N8-C9 179°; C6-N8-C9-C10 8°; C11-C12-N13-O14 -180°; hydrogen bond N8-H···O3 1.93 Å", "relative_energy_kj_per_mol": 0.04}

**CS(=O)(=O)NC(=O)Nc1ccco1**

{"conformer": "1", "shape": "C1-S2-N5-C6 68°; S2-N5-C6-O7 -157°; N5-C6-N8-C9 180°; C6-N8-C9-C10 0°; hydrogen bond N8-H···O3 1.98 Å", "relative_energy_kj_per_mol": 0.00}
{"conformer": "2", "shape": "C1-S2-N5-C6 66°; S2-N5-C6-O7 -155°; N5-C6-N8-C9 -179°; C6-N8-C9-C10 -96°; hydrogen bond N8-H···O3 1.99 Å", "relative_energy_kj_per_mol": 7.73}
{"conformer": "3", "shape": "C1-S2-N5-C6 -68°; S2-N5-C6-O7 21°; N5-C6-N8-C9 -1°; C6-N8-C9-C10 79°", "relative_energy_kj_per_mol": 12.53}
{"conformer": "4", "shape": "C1-S2-N5-C6 -65°; S2-N5-C6-O7 14°; N5-C6-N8-C9 18°; C6-N8-C9-C10 117°", "relative_energy_kj_per_mol": 13.69}
{"conformer": "5", "shape": "C1-S2-N5-C6 -65°; S2-N5-C6-O7 16°; N5-C6-N8-C9 -176°; C6-N8-C9-C10 -5°", "relative_energy_kj_per_mol": 18.46}